## Computed tautomeric equilibria (isolated molecules, 298.15 K, from a machine-learned potential, ±0.014 eV)

tautomer A: tautomer B, ΔH (A to B) (eV), ΔG (A to B) (eV)
- CCCC(=O)COP(=O)(O)O: CCC=C(O)COP(=O)(O)O, 0.482, 0.445
- CCCC(=O)COP(=O)(O)O: CCCC(O)=COP(=O)(O)O, 0.432, 0.397
- CCCC(=O)CS: CCCC(O)C=S, 0.589, 0.612
- CCCC(=O)CS: CCCC(O)=CS, 0.251, 0.267
- CCCC(=O)CS: CCC=C(O)CS, 0.407, 0.415